## Heats of reaction (computed, isolated molecules, 298.15 K, ±3 kJ/mol)

reaction: type, reaction enthalpy (kJ/mol)
- C#CCC(=O)C=CCN(C)C + bromine (BrBr) = C#CCC(=O)C(Br)C(Br)CN(C)C: addition of bromine to the C=C bond, -108
- C#CCC(=O)C=CCN(C)C + hydrogen chloride (Cl) = C#CCC(=O)CC(Cl)CN(C)C: addition of hydrogen chloride to the C=C bond, -63
- CCC(Cl)=C=O + methane (C) = ethane (CC) + CC(Cl)=C=O: exchange of groups with methane, 13
- CCC(Cl)=C=O + chlorine (ClCl) = CC(Cl)C(Cl)=C=O + hydrogen chloride (Cl): chlorination of a saturated carbon, -122
- COC(=O)CCC(C)SC + chlorine (ClCl) = COC(=O)CCC(C)(Cl)SC + hydrogen chloride (Cl): chlorination of a saturated carbon, -128
- COC(=O)CCC(C)SC + water (O) = methanol (CO) + CSC(C)CCC(=O)O: hydrolysis of the C(=O)-O bond, 20
- CCc1ccc(C(=O)OC)s1 + methane (C) = ethane (CC) + COC(=O)c1ccc(C)s1: exchange of groups with methane, 11
- CCc1ccc(C(=O)OC)s1 + chlorine (ClCl) = CCc1cc(Cl)c(C(=O)OC)s1 + hydrogen chloride (Cl): chlorination of the aromatic ring, -107
- CC(=O)c1ccc(Br)o1 + nitric acid (O[N+](=O)[O-]) = CC(=O)c1cc([N+](=O)[O-])c(Br)o1 + water (O): nitration of the aromatic ring with nitric acid, -96
- CC(=O)c1ccc(Br)o1 + hydrogen chloride (Cl) = CC(=O)c1ccc(Cl)o1 + hydrogen bromide (Br): exchange of bromine for chlorine, 3
- BrC(CC1CO1)c1ccco1 + hydrogen chloride (Cl) = ClC(CC1CO1)c1ccco1 + hydrogen bromide (Br): exchange of bromine for chlorine, 10
- BrC(CC1CO1)c1ccco1 + nitric acid (O[N+](=O)[O-]) = O=[N+]([O-])c1ccoc1C(Br)CC1CO1 + water (O): nitration of the aromatic ring with nitric acid, -110